## Heats of reaction (computed, gas phase, 298.15 K, ±0.4 to 0.9 kcal/mol)

reaction: type | reaction enthalpy (kcal/mol) | ΔG (kcal/mol)
CCCN(C)C=COC(F)(F)F + chlorine (ClCl) -> CN(C=COC(F)(F)F)CCCCl + hydrogen chloride (Cl): chlorination of a saturated carbon | -28.5 | -27.5
CCCN(C)C=COC(F)(F)F + methane (C) -> ethane (CC) + CCN(C)C=COC(F)(F)F: exchange of groups with methane | 2.8 | 1.8
CCCN(C)C=COC(F)(F)F + hydrogen bromide (Br) -> CCCN(C)CC(Br)OC(F)(F)F: addition of hydrogen bromide to the C=C bond | -11.7 | -0.4
CCCN(C)C=COC(F)(F)F + water (O) -> CCCN(C)CC(O)OC(F)(F)F: addition of water to the C=C bond | -15.0 | -3.2
CCCN(C)C=COC(F)(F)F + hydrogen chloride (Cl) -> CCCN(C)CC(Cl)OC(F)(F)F: addition of hydrogen chloride to the C=C bond | -10.8 | 0.6
CCCN(C)C=COC(F)(F)F + water (O) -> CCCN(C)C(O)COC(F)(F)F: addition of water to the C=C bond | -10.8 | 0.5
CCCN(C)C=COC(F)(F)F + hydrogen ([H][H]) -> CCCN(C)CCOC(F)(F)F: hydrogenation of the C=C bond | -24.9 | -16.7
CCCN(C)C=COC(F)(F)F + 1,3-butadiene (C=CC=C) -> CCCN(C)C1CC=CCC1OC(F)(F)F: Diels-Alder reaction with 1,3-butadiene | -37.1 | -21.7
CCCN(C)C=CSC + hydrogen peroxide (OO) -> CCCN(C)C=CS(C)=O + water (O): oxidation of the sulfur atom with hydrogen peroxide | -53.2 | -51.7
CCCN(C)C=CSC + hydrogen bromide (Br) -> CCCN(C)CC(Br)SC: addition of hydrogen bromide to the C=C bond | -9.0 | 2.2
CCCN(C)C=CSC + hydrogen chloride (Cl) -> CCCN(C)C(Cl)CSC: addition of hydrogen chloride to the C=C bond | -14.1 | -2.9
CCCN(C)C=CSC + hydrogen bromide (Br) -> CCCN(C)C(Br)CSC: addition of hydrogen bromide to the C=C bond | -17.1 | -6.0
CCCN(C)C=CSC + water (O) -> CCCN(C)C(O)CSC: addition of water to the C=C bond | -6.8 | 4.9
CCCN(C)C=CSC + methane (C) -> ethane (CC) + CCN(C)C=CSC: exchange of groups with methane | 2.9 | 1.8
CCCN(C)C=CSC + chlorine (ClCl) -> CSC=CN(C)CC(C)Cl + hydrogen chloride (Cl): chlorination of a saturated carbon | -31.0 | -30.1
CCCN(C)C=CSC + 1,3-butadiene (C=CC=C) -> CCCN(C)C1CC=CCC1SC: Diels-Alder reaction with 1,3-butadiene | -32.2 | -16.2
CCCN(C)C=Cc1ccc(N)cc1 + nitric acid (O[N+](=O)[O-]) -> CCCN(C)C=Cc1ccc(N)c([N+](=O)[O-])c1 + water (O): nitration of the aromatic ring with nitric acid | -33.3 | -31.4
CCCN(C)C=Cc1ccc(N)cc1 + chlorine (ClCl) -> CC(Cl)CN(C)C=Cc1ccc(N)cc1 + hydrogen chloride (Cl): chlorination of a saturated carbon | -31.9 | -30.7
CCCN(C)C=Cc1ccc(N)cc1 + 1,3-butadiene (C=CC=C) -> CCCN(C)C1CC=CCC1c1ccc(N)cc1: Diels-Alder reaction with 1,3-butadiene | -31.3 | -15.6
CCCN(C)C=Cc1ccc(N)cc1 + chlorine (ClCl) -> CN(C=Cc1ccc(N)cc1)CCCCl + hydrogen chloride (Cl): chlorination of a saturated carbon | -28.5 | -27.6
CCCN(C)C=Cc1ccc(N)cc1 + water (O) -> CCCN(C)CC(O)c1ccc(N)cc1: addition of water to the C=C bond | -4.6 | 7.4
CCCN(C)C=Cc1ccc(N)cc1 + hydrogen chloride (Cl) -> CCCN(C)C(Cl)Cc1ccc(N)cc1: addition of hydrogen chloride to the C=C bond | -12.3 | -1.5
CCCN(C)C=Cc1ccc(N)cc1 + chlorine (ClCl) -> CCCN(C)C=Cc1ccc(N)c(Cl)c1 + hydrogen chloride (Cl): chlorination of the aromatic ring | -31.1 | -30.3
CCCN(C)C=Cc1ccc(N)cc1 + water (O) -> CCCN(C)C(O)Cc1ccc(N)cc1: addition of water to the C=C bond | -6.8 | 5.2
CCN(C)C=CCN + hydrogen bromide (Br) -> CCN(C)CC(Br)CN: addition of hydrogen bromide to the C=C bond | -13.0 | -2.0
CCN(C)C=CCN + hydrogen ([H][H]) -> CCN(C)CCCN: hydrogenation of the C=C bond | -23.6 | -14.4
CCN(C)C=CCN + chlorine (ClCl) -> CN(C=CCN)CCCl + hydrogen chloride (Cl): chlorination of a saturated carbon | -28.2 | -27.8
CCN(C)C=CCN + bromine (BrBr) -> CCN(C)C(Br)C(Br)CN: addition of bromine to the C=C bond | -30.5 | -18.8
CCN(C)C=CCN + water (O) -> CCN(C)CC(O)CN: addition of water to the C=C bond | -8.6 | 3.2
CCN(C)C=CCN + hydrogen chloride (Cl) -> CCN(C)CC(Cl)CN: addition of hydrogen chloride to the C=C bond | -11.1 | -0.2
CCN(C)C=CCN + 1,3-butadiene (C=CC=C) -> CCN(C)C1CC=CCC1CN: Diels-Alder reaction with 1,3-butadiene | -34.3 | -18.7
CCN(C)C=CCN + chlorine (ClCl) -> CC(Cl)N(C)C=CCN + hydrogen chloride (Cl): chlorination of a saturated carbon | -34.8 | -34.1
CCN(C)C=Cc1ccc(Cl)cc1 + chlorine (ClCl) -> CCN(C=Cc1ccc(Cl)cc1)CCl + hydrogen chloride (Cl): chlorination of a saturated carbon | -31.4 | -30.6
CCN(C)C=Cc1ccc(Cl)cc1 + hydrogen chloride (Cl) -> CCN(C)C(Cl)Cc1ccc(Cl)cc1: addition of hydrogen chloride to the C=C bond | -12.0 | -0.9
CCN(C)C=Cc1ccc(Cl)cc1 + hydrogen chloride (Cl) -> CCN(C)CC(Cl)c1ccc(Cl)cc1: addition of hydrogen chloride to the C=C bond | -5.3 | 5.7
CCN(C)C=Cc1ccc(Cl)cc1 + water (O) -> CCN(C)C(O)Cc1ccc(Cl)cc1: addition of water to the C=C bond | -5.2 | 6.1
CCN(C)C=Cc1ccc(Cl)cc1 + hydrogen bromide (Br) -> CCN(C)CC(Br)c1ccc(Cl)cc1: addition of hydrogen bromide to the C=C bond | -7.0 | 4.1
CCN(C)C=Cc1ccc(Cl)cc1 + chlorine (ClCl) -> CCN(C)C=Cc1ccc(Cl)cc1Cl + hydrogen chloride (Cl): chlorination of the aromatic ring | -29.2 | -28.5
CCN(C)C=Cc1ccc(Cl)cc1 + water (O) -> CCN(C)CC(O)c1ccc(Cl)cc1: addition of water to the C=C bond | -3.8 | 7.8
CCN(C)C=Cc1ccc(Cl)cc1 + 1,3-butadiene (C=CC=C) -> CCN(C)C1CC=CCC1c1ccc(Cl)cc1: Diels-Alder reaction with 1,3-butadiene | -30.1 | -14.9
CN(C)C=CBr + 1,3-butadiene (C=CC=C) -> CN(C)C1CC=CCC1Br: Diels-Alder reaction with 1,3-butadiene | -36.9 | -21.7
CN(C)C=CBr + hydrogen chloride (Cl) -> CN(C)CC(Cl)Br: addition of hydrogen chloride to the C=C bond | -8.0 | 2.7
CN(C)C=CBr + hydrogen ([H][H]) -> CN(C)CCBr: hydrogenation of the C=C bond | -26.3 | -17.9
CN(C)C=CBr + hydrogen bromide (Br) -> CN(C)CC(Br)Br: addition of hydrogen bromide to the C=C bond | -9.8 | 1.0
CN(C)C=CBr + hydrogen chloride (Cl) -> CN(C)C=CCl + hydrogen bromide (Br): exchange of bromine for chlorine | 1.7 | 1.7
CN(C)C=CBr + chlorine (ClCl) -> CN(C=CBr)CCl + hydrogen chloride (Cl): chlorination of a saturated carbon | -32.6 | -32.2
CN(C)C=CBr + hydrogen bromide (Br) -> CN(C)C(Br)CBr: addition of hydrogen bromide to the C=C bond | -21.4 | -10.8
CN(C)C=CBr + hydrogen chloride (Cl) -> CN(C)C(Cl)CBr: addition of hydrogen chloride to the C=C bond | -17.7 | -7.1